# Enthalpies of isomers, computed (gas phase, 298.15 K)

## C10H21N3O (±0.2 kcal/mol)

| isomer | enthalpy above the lowest of these (kcal/mol) |
| --- | --- |
| NC[C@@]1(NN)CO[C@@H]2CCCC[C@@H]2C1 | 9.3 |
| NC[C@@]1(NN)CO[C@H]2CCCC[C@H]2C1 | 4.7 |
| NC[C@@]1(NN)CO[C@H]2CCCC[C@@H]2C1 | 2.7 |
| NC[C@@]1(NN)CO[C@@H]2CCCC[C@H]2C1 | 0.0 |

## C9H8BrFO2 (±0.6 kcal/mol)

| isomer | enthalpy above the lowest of these (kcal/mol) |
| --- | --- |
| O=C(Cc1ccc(F)cc1)[C@@H](O)Br | 14.8 |
| O=C(CBr)OCc1ccc(F)cc1 | 12.1 |
| O=C(O)[C@@H](Br)Cc1ccc(F)cc1 | 0.0 |

## C15H25NOSSi (±0.8 kcal/mol)

| isomer | enthalpy above the lowest of these (kcal/mol) |
| --- | --- |
| C[Si](C)(C)[C@@]12CCC[C@]1(CCc1cnco1)CSC2 | 18.3 |
| C[Si](C)(C)[C@@H]1O[C@H](CSc2ccccc2)CC[C@@H]1N | 17.0 |
| CC(=O)NCSc1cccc([Si](C)(C)C)c1C(C)C | 0.0 |

## C13H16O (±0.2 kcal/mol)

| isomer | enthalpy above the lowest of these (kcal/mol) |
| --- | --- |
| CC(=O)CC/C=C\Cc1ccccc1 | 0.2 |
| CC(=O)CC/C=C/Cc1ccccc1 | 0.0 |

## C6H10O5S (±0.2 kcal/mol)

| isomer | enthalpy above the lowest of these (kcal/mol) |
| --- | --- |
| CS(=O)(=O)C(=O)/C=C\[C@@H](O)CO | 1.6 |
| CS(=O)(=O)C(=O)/C=C/[C@@H](O)CO | 0.0 |

## C13H10F2N2O4S (±0.9 kcal/mol)

| isomer | enthalpy above the lowest of these (kcal/mol) |
| --- | --- |
| O=C(O)S[C@@H](CC(=O)c1conn1)c1cccc(C(F)F)c1 | 35.2 |
| O=C(O)c1ccc(S(=O)(=O)Nc2ccccc2C(F)F)cn1 | 0.0 |